# Enthalpies of homolysis, calculated (isolated molecules, 298.15 K, from a machine-learned potential, ±2 kJ/mol)

## CCCC(C#N)c1ccc(F)cc1

bond,radicals formed,enthalpy of homolysis (kJ/mol)
C-F,CCCC(C#N)c1cc[c]cc1 + [F],529
C-H,CCCC(C#N)c1c[c]c(F)cc1 + [H],483
C-H,CCCC(C#N)c1[c]cc(F)cc1 + [H],473
C-C,CCC[CH]c1ccc(F)cc1 + [C]#N,452
C-H,[CH2]CCC(C#N)c1ccc(F)cc1 + [H],424
C-H,CC[CH]C(C#N)c1ccc(F)cc1 + [H],421
C-H,C[CH]CC(C#N)c1ccc(F)cc1 + [H],414
C-C,CCC[CH]C#N + Fc1cc[c]cc1,397
C-C,[CH2]C + [CH2]C(C#N)c1ccc(F)cc1,383
C-C,[CH3] + [CH2]CC(C#N)c1ccc(F)cc1,377
C-H,CCC[C](C#N)c1ccc(F)cc1 + [H],340
C-C,[CH2]CC + N#C[CH]c1ccc(F)cc1,300

## O=C(C=Cc1ccc(F)cc1)Cc1ccccc1

bond,radicals formed,enthalpy of homolysis (kJ/mol)
C-F,O=C(C=Cc1cc[c]cc1)Cc1ccccc1 + [F],530
C-C,[CH]=CC(=O)Cc1ccccc1 + Fc1cc[c]cc1,496
C-H,O=C(C=Cc1c[c]c(F)cc1)Cc1ccccc1 + [H],482
C-H,O=C(C=Cc1ccc(F)cc1)Cc1cc[c]cc1 + [H],473
C-H,O=C(C=Cc1[c]cc(F)cc1)Cc1ccccc1 + [H],471
C-H,O=C(C=Cc1ccc(F)cc1)Cc1[c]cccc1 + [H],471
C-H,O=C(C=Cc1ccc(F)cc1)Cc1c[c]ccc1 + [H],471
C-H,O=C([C]=Cc1ccc(F)cc1)Cc1ccccc1 + [H],462
C-H,O=C(C=[C]c1ccc(F)cc1)Cc1ccccc1 + [H],428
C-C,O=[C]Cc1ccccc1 + [CH]=Cc1ccc(F)cc1,408
C-C,[CH2]C(=O)C=Cc1ccc(F)cc1 + [c]1ccccc1,405
C-H,O=C([CH]c1ccccc1)C=Cc1ccc(F)cc1 + [H],348
C-C,O=[C]C=Cc1ccc(F)cc1 + [CH2]c1ccccc1,299

## CP(C)(=O)CS

bond,radicals formed,enthalpy of homolysis (kJ/mol)
C-H,[CH2]P(C)(=O)CS + [H],430
C-H,CP(C)(=O)[CH]S + [H],372
C-P,[CH3] + C[P](=O)CS,367
S-H,CP(C)(=O)C[S] + [H],365
C-P,C[P](C)=O + [CH2]S,332
C-S,[CH2]P(C)(C)=O + [SH],315